## Calculated tautomeric equilibria (isolated molecules, 298.15 K, ±0.7 kcal/mol)

tautomer A: tautomer B | ΔH (A to B) (kcal/mol) | ΔG (A to B) (kcal/mol) | B at equilibrium (%)
CC(=O)NC1CC(c2ccccc2)C(=O)O1: C=C(O)NC1CC(c2ccccc2)C(=O)O1 | 23.5 | 24.4 | <1
CC(=O)NC1CC(c2ccccc2)C(=O)O1: CC(O)=NC1CC(c2ccccc2)=C(O)O1 | 30.2 | 30.6 | <1
CC(=O)NC1CC(c2ccccc2)C(=O)O1: CC(O)=NC1CC(c2ccccc2)C(=O)O1 | 10.0 | 10.6 | <1
CC(=O)NC1CC(c2ccccc2)C(=O)O1: C=C(O)NC1CC(c2ccccc2)=C(O)O1 | 40.9 | 41.2 | <1
CC(=O)NC1CC(c2ccccc2)OC1=O: CC(=O)NC1=C(O)OC(c2ccccc2)C1 | 20.7 | 21.4 | <1
CC(=O)NC1CC(c2ccccc2)OC1=O: C=C(O)NC1=C(O)OC(c2ccccc2)C1 | 49.1 | 49.9 | <1
CC(=O)NC1CC(c2ccccc2)OC1=O: C=C(O)NC1CC(c2ccccc2)OC1=O | 24.9 | 25.8 | <1
CC(=O)NC1CC(c2ccccc2)OC1=O: CC(O)=NC1CC(c2ccccc2)OC1=O | 10.8 | 12.1 | <1
CC(=O)OC1CC(C#N)OC1=O: CC(=O)OC1=C(O)OC(C#N)C1 | 22.9 | 22.6 | <1
CC(=O)OC1CC(C#N)OC1=O: C=C(O)OC1=C(O)OC(C#N)C1 | 52.5 | 52.2 | <1
CC(=O)OC1CC(C#N)OC1=O: C=C(O)OC1CC(C#N)OC1=O | 25.5 | 26.3 | <1